Geometry of C#C[C@H](CO)OC(C)=O, C6H8O3 (calculated, gas phase, Å, at the energy minimum)

17
C6H8O3
C 2.99 0.21 -0.35
C -1.33 -0.06 2.43
H 0.11 1.57 -1.85
H -0.84 0.84 2.81
H 0.53 0.20 -2.89
O -1.40 0.22 -2.33
C -0.48 -0.66 1.34
C -0.06 0.50 -2.03
H 0.24 -1.34 -0.96
H -1.45 -0.78 3.23
H 4.02 0.41 -0.17
H -1.93 0.51 -1.58
O -0.41 0.18 0.28
O 0.08 -1.72 1.39
C 0.41 -0.28 -0.81
H -2.30 0.23 2.03
C 1.82 -0.03 -0.54

Rotational constants (GHz): 1.900, 1.328, 0.894